Calculated positions (Å), relaxed molecules. Atoms in the order of the SMILES, hydrogens last

**CC(C)CC(=O)C[C@@H](O)[N+](=O)[O-]**

25
CC(C)CC(=O)C[C@@H](O)[N+](=O)[O-]
C 2.844 1.495 -0.655
C 1.679 0.557 -0.938
C 1.127 0.791 -2.340
C 0.592 0.743 0.111
C -0.486 -0.307 0.099
O -0.368 -1.363 -0.494
C -1.744 0.010 0.883
C -2.530 -1.227 1.294
O -2.903 -2.046 0.271
N -1.665 -1.984 2.325
O -1.398 -1.356 3.341
O -1.306 -3.113 2.067
H 3.637 1.359 -1.387
H 3.263 1.321 0.336
H 2.521 2.537 -0.705
H 2.029 -0.474 -0.872
H 0.757 1.813 -2.437
H 1.907 0.649 -3.087
H 0.314 0.104 -2.571
H 1.018 0.714 1.121
H 0.121 1.727 0.020
H -1.502 0.611 1.759
H -2.387 0.615 0.239
H -3.411 -0.952 1.869
H -2.105 -2.223 -0.249

Bonds of each atom but hydrogen, with their lengths:
C1: C2 1.522, H13 1.088, H14 1.090, H15 1.092
C2: C1 1.522, C3 1.525, C4 1.522, H16 1.091
C3: C2 1.525, H17 1.091, H18 1.089, H19 1.089
C4: C2 1.522, C5 1.505, H20 1.097, H21 1.095
C5: C4 1.505, O6 1.217, C7 1.516
O6: C5 1.217
C7: C5 1.516, C8 1.522, H22 1.090, H23 1.093
C8: C7 1.522, O9 1.363, N10 1.544, H24 1.087
O9: C8 1.363, H25 0.969
N10: C8 1.544, O11 1.224, O12 1.212
O11: N10 1.224
O12: N10 1.212

Angles: C1–C2–C3 111°, C1–C2–C4 110°, C3–C2–C4 111°, C2–C4–C5 115°, C4–C5–O6 123°, C4–C5–C7 116°, O6–C5–C7 121°, C5–C7–C8 113°, C7–C8–O9 115°, C7–C8–N10 107°, O9–C8–N10 111°, C8–N10–O11 115°, C8–N10–O12 119°, O11–N10–O12 126°

**C[C@@](O)(C#N)Oc1ccccc1**

21
C[C@@](O)(C#N)Oc1ccccc1
C 1.492 2.801 0.557
C 1.188 1.350 0.274
O 1.739 1.030 -0.965
C 1.780 0.470 1.325
N 2.246 -0.202 2.143
O -0.220 1.217 0.302
C -0.707 -0.041 -0.023
C -0.957 -0.961 0.988
C -1.483 -2.204 0.657
C -1.757 -2.521 -0.670
C -1.510 -1.588 -1.672
C -0.984 -0.341 -1.352
H 1.040 3.093 1.501
H 2.566 2.949 0.599
H 1.070 3.391 -0.252
H 1.618 0.089 -1.130
H -0.741 -0.698 2.013
H -1.680 -2.924 1.438
H -2.166 -3.488 -0.921
H -1.732 -1.827 -2.702
H -0.802 0.407 -2.110

Bonds of each atom but hydrogen, with their lengths:
C1: C2 1.509, H13 1.087, H14 1.085, H15 1.087
C2: C1 1.509, O3 1.393, C4 1.493, O6 1.415
O3: C2 1.393, H16 0.963
C4: C2 1.493, N5 1.157
N5: C4 1.157
O6: C2 1.415, C7 1.388
C7: O6 1.388, C8 1.390, C12 1.390
C8: C7 1.390, C9 1.390, H17 1.080
C9: C8 1.390, C10 1.392, H18 1.080
C10: C9 1.392, C11 1.391, H19 1.080
C11: C10 1.391, C12 1.391, H20 1.080
C12: C7 1.390, C11 1.391, H21 1.080

Angles: C1–C2–O3 108°, C1–C2–C4 111°, C1–C2–O6 107°, O3–C2–C4 109°, O3–C2–O6 113°, C4–C2–O6 109°, C2–C4–N5 179°, C2–O6–C7 115°, O6–C7–C8 120°, O6–C7–C12 119°, C8–C7–C12 121°, C7–C8–C9 119°, C8–C9–C10 120°, C9–C10–C11 120°, C10–C11–C12 120°, C7–C12–C11 119°

**CC#C[C@@](O)(C#N)CB(O)O**

19
CC#C[C@@](O)(C#N)CB(O)O
C 1.632 3.440 0.887
C 1.168 2.118 0.482
C 0.780 1.026 0.152
C 0.311 -0.299 -0.273
O 0.416 -0.467 -1.675
C 1.142 -1.334 0.405
N 1.727 -2.194 0.912
C -1.159 -0.536 0.080
B -1.763 -1.916 -0.424
O -1.174 -3.134 -0.290
O -3.003 -1.863 -0.982
H 1.983 3.418 1.916
H 2.452 3.766 0.252
H 0.827 4.167 0.812
H 1.276 -0.143 -1.958
H -1.268 -0.461 1.164
H -1.724 0.288 -0.356
H -0.305 -3.135 0.117
H -3.319 -2.739 -1.216

Bonds of each atom but hydrogen, with their lengths:
C1: C2 1.458, H12 1.087, H13 1.087, H14 1.087
C2: C1 1.458, C3 1.205
C3: C2 1.205, C4 1.468
C4: C3 1.468, O5 1.416, C6 1.490, C8 1.530
O5: C4 1.416, H15 0.962
C6: C4 1.490, N7 1.157
N7: C6 1.157
C8: C4 1.530, B9 1.588, H16 1.092, H17 1.090
B9: C8 1.588, O10 1.360, O11 1.361
O10: B9 1.360, H18 0.960
O11: B9 1.361, H19 0.960

Angles: C1–C2–C3 180°, C2–C3–C4 179°, C3–C4–O5 112°, C3–C4–C6 108°, C3–C4–C8 112°, O5–C4–C6 109°, O5–C4–C8 106°, C6–C4–C8 109°, C4–C6–N7 176°, C4–C8–B9 115°, C8–B9–O10 126°, C8–B9–O11 116°, O10–B9–O11 118°